Electron affinities of radicals, computed (gas phase, 298.15 K, machine-learned potential, ±1.9 kJ/mol)

radical: anion, electron affinity (kJ/mol)
- NC(=O)[CH]CC(=O)[SiH3]: NC(=O)[CH-]CC(=O)[SiH3], 211.6
- NC(=O)C[CH]C(=O)[SiH3]: NC(=O)C[CH-]C(=O)[SiH3], 272.0